Calculated conformers (gas phase, atoms numbered as in the SMILES, hydrogens last, machine-learned potential, ±0.1 kcal/mol):

NC(=O)CNC(=O)NCS

conformer  shape                                                                                                                         relative energy (kcal/mol)
1          H11-N1-C2-O3 -174°; N1-C2-C4-N5 -71°; C2-C4-N5-C6 80°; C4-N5-C6-O7 5°; N5-C6-N8-C9 -172°; hydrogen bond N1-H···O7 2.04 Å      0.00
2          H11-N1-C2-O3 -171°; N1-C2-C4-N5 -103°; C2-C4-N5-C6 -87°; C4-N5-C6-O7 -157°; N5-C6-N8-C9 172°; hydrogen bond N8-H···O3 1.95 Å  0.52
3          H11-N1-C2-O3 3°; N1-C2-C4-N5 122°; C2-C4-N5-C6 90°; C4-N5-C6-O7 153°; N5-C6-N8-C9 -173°; hydrogen bond N8-H···O3 1.94 Å       0.52
4          H11-N1-C2-O3 -5°; N1-C2-C4-N5 172°; C2-C4-N5-C6 158°; C4-N5-C6-O7 11°; N5-C6-N8-C9 -168°                                      0.90

C[Si](C)(C)CC(=O)B(O)O

conformer  shape                                                                                                                        relative energy (kcal/mol)
1          C1-Si2-C5-C6 169°; Si2-C5-C6-O7 85°; C5-C6-B8-O9 177°; C6-B8-O9-H22 0°; C6-B8-O10-H23 -179°; hydrogen bond O9-H···O7 2.22 Å  0.00
2          C1-Si2-C5-C6 174°; Si2-C5-C6-O7 86°; C5-C6-B8-O9 178°; C6-B8-O9-H22 0°; C6-B8-O10-H23 0°; hydrogen bond O9-H···O7 2.20 Å     3.35
3          C1-Si2-C5-C6 170°; Si2-C5-C6-O7 84°; C5-C6-B8-O9 177°; C6-B8-O9-H22 180°; C6-B8-O10-H23 0°                                   7.28

C=CCC(C)(C)C=O

conformer  shape                                                  relative energy (kcal/mol)
1          C1-C2-C3-C4 -115°; C2-C3-C4-C5 178°; C3-C4-C7-O8 -10°  0.00
2          C1-C2-C3-C4 114°; C2-C3-C4-C5 179°; C3-C4-C7-O8 106°   1.11
3          C1-C2-C3-C4 8°; C2-C3-C4-C5 65°; C3-C4-C7-O8 137°      1.72
4          C1-C2-C3-C4 -15°; C2-C3-C4-C5 -180°; C3-C4-C7-O8 26°   3.08

C=CO[C@@H](C#N)/C=C\C#N

conformer  shape                                                  relative energy (kcal/mol)
1          C1-C2-O3-C4 -3°; C2-O3-C4-C5 73°; O3-C4-C7-C8 127°     0.00
2          C1-C2-O3-C4 -2°; C2-O3-C4-C5 161°; O3-C4-C7-C8 130°    0.63
3          C1-C2-O3-C4 -159°; C2-O3-C4-C5 70°; O3-C4-C7-C8 126°   1.87
4          C1-C2-O3-C4 156°; C2-O3-C4-C5 165°; O3-C4-C7-C8 113°   1.90
5          C1-C2-O3-C4 -150°; C2-O3-C4-C5 -55°; O3-C4-C7-C8 119°  2.44

CCCc1c(C(C)(C)/C=N/O)cc(O)c(N)c1C

conformer  shape                                                                                            relative energy (kcal/mol)
1          C1-C2-C3-C4 180°; C2-C3-C4-C5 103°; C4-C5-C6-C7 -170°; C5-C6-C9-N10 131°; C9-N10-O11-H33 -180°   0.00
2          C1-C2-C3-C4 -179°; C2-C3-C4-C5 -102°; C4-C5-C6-C7 -70°; C5-C6-C9-N10 -130°; C9-N10-O11-H33 180°  0.12
3          C1-C2-C3-C4 -62°; C2-C3-C4-C5 113°; C4-C5-C6-C7 -179°; C5-C6-C9-N10 131°; C9-N10-O11-H33 179°    2.02
4          C1-C2-C3-C4 -175°; C2-C3-C4-C5 107°; C4-C5-C6-C7 -175°; C5-C6-C9-N10 -43°; C9-N10-O11-H33 179°   2.81

CCCc1c(C(C)(C)/C=N\O)cc(O)c(N)c1C

conformer  shape                                                                                            relative energy (kcal/mol)
1          C1-C2-C3-C4 -177°; C2-C3-C4-C5 105°; C4-C5-C6-C7 -173°; C5-C6-C9-N10 -56°; C9-N10-O11-H33 179°   0.00
2          C1-C2-C3-C4 -176°; C2-C3-C4-C5 107°; C4-C5-C6-C7 -173°; C5-C6-C9-N10 169°; C9-N10-O11-H33 -180°  1.43
3          C1-C2-C3-C4 -179°; C2-C3-C4-C5 108°; C4-C5-C6-C7 172°; C5-C6-C9-N10 53°; C9-N10-O11-H33 -179°    1.76
4          C1-C2-C3-C4 -178°; C2-C3-C4-C5 105°; C4-C5-C6-C7 70°; C5-C6-C9-N10 129°; C9-N10-O11-H33 -180°    1.78
5          C1-C2-C3-C4 -178°; C2-C3-C4-C5 103°; C4-C5-C6-C7 -172°; C5-C6-C9-N10 129°; C9-N10-O11-H33 -180°  2.14